## Geometry, calculated (gas phase, Å, at the energy minimum)

### C#C[C@@H](O)[C@@H](O)C[SiH3], C5H10O2Si

Rotational constants (GHz): 2.851, 0.960, 0.840

18
C#C[C@@H](O)[C@@H](O)C[SiH3] C5H10O2Si
C 1.753 0.668 2.347
C 1.737 0.394 1.173
C 1.656 -0.002 -0.243
O 2.524 -1.078 -0.531
C 0.214 -0.378 -0.601
O -0.161 -1.523 0.158
C -0.774 0.765 -0.445
Si -2.552 0.219 -0.705
H 1.804 0.925 3.377
H 1.977 0.830 -0.870
H 2.114 -1.861 -0.149
H 0.231 -0.725 -1.634
H -0.211 -1.254 1.082
H -0.535 1.552 -1.164
H -0.675 1.210 0.550
H -3.402 1.416 -0.875
H -2.646 -0.612 -1.921
H -3.053 -0.545 0.452

### C#CC[C@@H](O)[C@@H](O)C#C, C7H8O2

Rotational constants (GHz): 2.813, 1.033, 0.850

17
C#CC[C@@H](O)[C@@H](O)C#C C7H8O2
C 2.518 1.598 1.634
C 1.596 1.338 0.901
C 0.463 0.933 0.073
C 0.152 -0.547 0.294
O -0.060 -0.831 1.666
C -1.149 -0.973 -0.385
O -2.248 -0.264 0.152
C -1.094 -0.751 -1.829
C -1.010 -0.580 -3.018
H 3.339 1.856 2.256
H 0.685 1.102 -0.980
H -0.417 1.522 0.329
H 0.970 -1.156 -0.101
H 0.646 -0.412 2.168
H -1.267 -2.046 -0.201
H -2.169 -0.357 1.108
H -0.955 -0.432 -4.068